## Proton affinities of Cc1ccc(C(N)C[SiH3])cc1, calculated (isolated molecules, 298.15 K, ±2 kJ/mol)

ion formed,atom,proton affinity (kJ/mol)
Cc1ccc(C([NH3+])C[SiH3])cc1,N,939